Enthalpies of homolysis of O=C(Oc1cc(CCO)[nH]n1)C1CCCC(Oc2nc[nH]n2)OC1 (calculated, isolated molecules, 298.15 K, machine-learned potential, ±3 kJ/mol):

bond	radicals formed	enthalpy of homolysis (kJ/mol)
C-O	O=[C]C1CCCC(Oc2nc[nH]n2)OC1 + [O]c1cc(CCO)[nH]n1	307.2
C-O	[O]C(=O)C1CCCC(Oc2nc[nH]n2)OC1 + OCCc1c[c]n[nH]1	437.4
C-C	O=C(Oc1c[c][nH]n1)C1CCCC(Oc2nc[nH]n2)OC1 + [CH2]CO	471.6
C-C	[CH2]c1cc(OC(=O)C2CCCC(Oc3nc[nH]n3)OC2)n[nH]1 + [CH2]O	319.7
C-O	[CH2]Cc1cc(OC(=O)C2CCCC(Oc3nc[nH]n3)OC2)n[nH]1 + hydroxyl radical, [OH]	401.7
C-C	O=[C]Oc1cc(CCO)[nH]n1 + [CH]1CCCC(Oc2nc[nH]n2)OC1	376.2
C-O	O=C(Oc1cc(CCO)[nH]n1)C1CCC[CH]OC1 + [O]c1nc[nH]n1	306.3
C-O	[O]C1CCCC(C(=O)Oc2cc(CCO)[nH]n2)CO1 + [c]1nc[nH]n1	455.7
C-H	O=C(Oc1[c]c(CCO)[nH]n1)C1CCCC(Oc2nc[nH]n2)OC1 + hydrogen atom, [H]	509.7
C-H	O=C(Oc1cc([CH]CO)[nH]n1)C1CCCC(Oc2nc[nH]n2)OC1 + hydrogen atom, [H]	368.8
C-H	O=C(Oc1cc(C[CH]O)[nH]n1)C1CCCC(Oc2nc[nH]n2)OC1 + hydrogen atom, [H]	406.4
O-H	[O]CCc1cc(OC(=O)C2CCCC(Oc3nc[nH]n3)OC2)n[nH]1 + hydrogen atom, [H]	441.5
N-H	O=C(OC1=N[N]C(CCO)=C1)C1CCCC(Oc2nc[nH]n2)OC1 + hydrogen atom, [H]	429.5
C-H	O=C(Oc1cc(CCO)[nH]n1)[C]1CCCC(Oc2nc[nH]n2)OC1 + hydrogen atom, [H]	374.0
C-H	O=C(Oc1cc(CCO)[nH]n1)C1[CH]CCC(Oc2nc[nH]n2)OC1 + hydrogen atom, [H]	418.8
C-H	O=C(Oc1cc(CCO)[nH]n1)C1C[CH]CC(Oc2nc[nH]n2)OC1 + hydrogen atom, [H]	417.8
C-H	O=C(Oc1cc(CCO)[nH]n1)C1CC[CH]C(Oc2nc[nH]n2)OC1 + hydrogen atom, [H]	412.4
C-H	O=C(Oc1cc(CCO)[nH]n1)C1CCC[C](Oc2nc[nH]n2)OC1 + hydrogen atom, [H]	416.1
C-H	O=C(Oc1cc(CCO)[nH]n1)C1CCCC(Oc2n[c][nH]n2)OC1 + hydrogen atom, [H]	494.7
N-H	O=C(Oc1cc(CCO)[nH]n1)C1CCCC(OC2=N[N]C=N2)OC1 + hydrogen atom, [H]	412.2
C-H	O=C(Oc1cc(CCO)[nH]n1)C1[CH]OC(Oc2nc[nH]n2)CCC1 + hydrogen atom, [H]	415.0